Conformers (calculated, isolated molecules, atoms numbered as in the SMILES, hydrogens last, ±0.4 kJ/mol)

C#C[C@H]1CC[C@H](N(C)C)[C@H](C(C)C)C1

| conformer | shape | energy above the lowest (kJ/mol) |
| --- | --- | --- |
| 1 | C5-C6-N7-C8 171°; C6-C10-C11-C12 74°; C2 on C3 equatorial; N7 on C6 equatorial; C11 on C10 axial | 0.0 |
| 2 | C5-C6-N7-C8 75°; C6-C10-C11-C12 176°; C2 on C3 axial; N7 on C6 axial; C11 on C10 equatorial | 3.2 |
| 3 | C5-C6-N7-C8 52°; C6-C10-C11-C12 151°; C2 on C3 equatorial; N7 on C6 equatorial; C11 on C10 axial | 3.7 |
| 4 | C5-C6-N7-C8 76°; C6-C10-C11-C12 47°; C2 on C3 axial; N7 on C6 axial; C11 on C10 equatorial | 7.7 |
| 5 | C5-C6-N7-C8 -35°; C6-C10-C11-C12 157°; C2 on C3 equatorial; N7 on C6 equatorial; C11 on C10 axial | 11.3 |

C#C[C@H]1CC[C@H](N(C)C)[C@@H](C(C)C)C1

| conformer | shape | energy above the lowest (kJ/mol) |
| --- | --- | --- |
| 1 | C5-C6-N7-C8 70°; C6-C10-C11-C12 60°; C2 on C3 equatorial; N7 on C6 equatorial; C11 on C10 equatorial | 0.0 |
| 2 | C5-C6-N7-C8 -53°; C6-C10-C11-C12 -84°; C2 on C3 equatorial; N7 on C6 equatorial; C11 on C10 equatorial | 4.3 |
| 3 | C5-C6-N7-C8 -80°; C6-C10-C11-C12 67°; C2 on C3 equatorial; N7 on C6 equatorial; C11 on C10 equatorial | 10.4 |
| 4 | C5-C6-N7-C8 75°; C6-C10-C11-C12 148°; C2 on C3 equatorial; N7 on C6 equatorial; C11 on C10 equatorial | 12.2 |

O=CCC[C@H](Br)OC(F)(F)F

| conformer | shape | energy above the lowest (kJ/mol) |
| --- | --- | --- |
| 1 | O1-C2-C3-C4 2°; C2-C3-C4-C5 67°; C3-C4-C5-Br6 -178°; C4-C5-O7-C8 -140°; C5-O7-C8-F9 66° | 0.0 |
| 2 | O1-C2-C3-C4 1°; C2-C3-C4-C5 -63°; C3-C4-C5-Br6 -58°; C4-C5-O7-C8 -145°; C5-O7-C8-F9 -179° | 1.0 |
| 3 | O1-C2-C3-C4 1°; C2-C3-C4-C5 178°; C3-C4-C5-Br6 65°; C4-C5-O7-C8 -144°; C5-O7-C8-F9 -179° | 3.2 |
| 4 | O1-C2-C3-C4 -1°; C2-C3-C4-C5 177°; C3-C4-C5-Br6 -176°; C4-C5-O7-C8 -144°; C5-O7-C8-F9 -178° | 5.0 |
| 5 | O1-C2-C3-C4 0°; C2-C3-C4-C5 -174°; C3-C4-C5-Br6 -62°; C4-C5-O7-C8 -143°; C5-O7-C8-F9 61° | 6.0 |